**Calculated isomers (gas phase, 298.15 K)**

C9H13NO (±2 kJ/mol)

| isomer | relative enthalpy (kJ/mol) |
| --- | --- |
| C=C/C=C/N[C@@H](C=C)[C@H]1CO1 | 336.7 |
| C=CCN(C)C(=O)CC#CC | 247.5 |
| C=C[C@@H](C#N)C[C@@H](C=C)OC | 232.3 |
| CN(C)[C@H]1C=C[C@H](C=O)C=C1 | 214.1 |
| CN(C)[C@@H]1CCc2ccoc21 | 182.0 |
| CC(C)c1nc(C2CC2)co1 | 134.4 |
| C#C[C@@H]1CCC[C@@H](C(N)=O)C1 | 122.1 |
| C=C(C)[C@@H](C#N)CCC(C)=O | 101.9 |
| C=C(C)c1ccc(CCO)[nH]1 | 98.4 |
| CC(=O)[C@H]1CC[C@H](C#N)CC1 | 33.2 |
| Cc1ccc(C[C@@H](N)O)cc1 | 17.4 |
| CC(C)(C)c1cc[nH]c(=O)c1 | 0.0 |

C8H17NO2 (±0.9 kJ/mol)

| isomer | relative enthalpy (kJ/mol) |
| --- | --- |
| CO[C@@H]1CC[C@H](CCO)CN1 | 2.2 |
| CO[C@@H]1CC[C@@H](CCO)CN1 | 0.0 |

C5H7NS (±1.4 kJ/mol)

| isomer | relative enthalpy (kJ/mol) |
| --- | --- |
| C=C/N=C/C=C\S | 136.0 |
| Cc1cscc1N | 0.0 |

C5H11NO (±1.4 kJ/mol)

| isomer | relative enthalpy (kJ/mol) |
| --- | --- |
| CO[C@@H]1C[C@@H]1CN | 151.5 |
| C[N@@]1C[C@@H]1CCO | 133.1 |
| C1CNCCOC1 | 81.5 |
| C=CC[C@@H](O)CN | 66.4 |
| C[C@@H]1CNCCO1 | 46.3 |
| CC(=O)CCCN | 0.0 |

C6H10N2OS (±0.8 kJ/mol)

| isomer | relative enthalpy (kJ/mol) |
| --- | --- |
| C=CC[C@@](N)(C#N)[S@@](C)=O | 5.4 |
| C=CC[C@@](N)(C#N)[S@](C)=O | 0.0 |

C13H18F3N3O3 (±1.3 kJ/mol)

| isomer | relative enthalpy (kJ/mol) |
| --- | --- |
| N#CN1C[C@@](OC(F)(F)F)(C(=O)O)CC[C@@H]2CC[C@@H](CN)[C@H]21 | 19.5 |
| N#CN1C[C@@](OC(F)(F)F)(C(=O)O)CC[C@@H]2CC[C@H](CN)[C@@H]21 | 15.2 |
| N#CN1C[C@@](OC(F)(F)F)(C(=O)O)CC[C@@H]2CC[C@H](CN)[C@H]21 | 11.9 |
| N#CN1C[C@@](OC(F)(F)F)(C(=O)O)CC[C@@H]2CC[C@@H](CN)[C@@H]21 | 0.0 |

C17H23ClN4O2 (±1.4 kJ/mol)

| isomer | relative enthalpy (kJ/mol) |
| --- | --- |
| ONc1cc[nH]c1COc1cc(C[C@@H]2CCCC[C@H](Cl)C2)cnn1 | 1.4 |
| ONc1cc[nH]c1COc1cc(C[C@@H]2CCCC[C@@H](Cl)C2)cnn1 | 0.0 |

C7H10F3O2P (±2 kJ/mol)

| isomer | relative enthalpy (kJ/mol) |
| --- | --- |
| CP(C)C(=O)CCC(=O)C(F)(F)F | 83.5 |
| CP(C)[C@@H]1C(=O)OC[C@H]1C(F)(F)F | 0.0 |